Distorted molecules: calculated positions (Å), relaxed positions (Å), forces (kcal/mol/Å, ±0.2) and work on the way back, half of force times distance (kcal/mol); atoms in the order of the SMILES, hydrogens last

C=C/C=C(/C(=O)COC)[C@@H]1CO1

24
positions, relaxed positions, forces, work
C 1.570 2.728 1.785 1.578 2.649 1.728 -62.5 -69.3 4.6 2.4
C 0.606 1.749 1.753 0.601 1.733 1.684 56.5 38.8 -16.8 0.1
C 0.794 0.665 0.856 0.689 0.594 0.791 -74.5 -66.3 -25.7 7.1
C -0.212 -0.358 0.658 -0.209 -0.406 0.663 165.1 34.9 -58.1 -0.7
C 0.128 -1.493 -0.224 0.061 -1.573 -0.206 -131.7 -110.2 37.2 9.2
O -0.692 -2.572 -0.242 -0.686 -2.537 -0.186 70.9 109.0 7.4 2.3
C 1.284 -1.663 -1.029 1.293 -1.612 -1.110 19.8 46.3 -102.5 5.4
O 1.496 -0.452 -1.902 1.473 -0.470 -1.914 10.1 -15.1 20.3 -0.1
C 0.466 -0.271 -2.849 0.424 -0.318 -2.850 11.2 -56.6 -2.8 1.1
C -1.334 -0.535 1.382 -1.496 -0.507 1.402 -167.5 8.8 40.6 14.1
C -2.754 -0.156 0.838 -2.754 -0.108 0.772 66.7 14.4 -106.3 3.9
O -2.132 0.593 1.755 -2.152 0.703 1.786 20.5 59.5 40.6 3.7
H 2.377 2.534 1.206 2.450 2.567 1.093 57.3 -3.0 -40.0 4.3
H 1.628 3.467 2.481 1.523 3.498 2.393 -5.6 48.3 36.5 -0.6
H -0.271 1.831 2.303 -0.271 1.830 2.312 -31.2 -1.6 22.2 0.1
H 1.631 0.582 0.174 1.576 0.556 0.169 3.9 9.0 4.7 -0.2
H 1.164 -2.498 -1.750 1.192 -2.514 -1.720 3.6 3.9 22.3 0.4
H 2.166 -1.661 -0.475 2.187 -1.703 -0.492 34.1 -11.3 20.7 0.4
H -0.457 -0.223 -2.354 -0.533 -0.139 -2.352 -35.8 23.1 17.3 2.3
H 0.300 -1.232 -3.409 0.332 -1.207 -3.479 14.5 18.7 -6.3 0.7
H 0.697 0.570 -3.474 0.670 0.540 -3.467 0.4 4.4 -4.0 -0.1
H -1.499 -1.227 2.158 -1.550 -1.295 2.144 17.8 -30.2 11.7 0.5
H -2.754 0.294 -0.288 -2.726 0.321 -0.221 -2.5 -25.4 61.8 1.7
H -3.602 -0.662 1.120 -3.672 -0.601 1.061 -41.2 -30.0 14.6 0.1

Sum of the work: 58.0 kcal/mol. Energy above the relaxed shape: 60.3 kcal/mol

CN(C)COC(=O)OC[S@@](C)=O

25
positions, relaxed positions, forces, work
C -3.590 0.497 0.390 -3.522 0.505 0.374 87.9 -33.6 15.7 2.7
N -2.853 0.529 -0.999 -2.797 0.575 -0.885 30.7 28.3 62.9 5.1
C -2.423 1.960 -1.240 -2.361 1.926 -1.193 100.4 -56.4 -1.7 4.0
C -1.660 -0.406 -1.032 -1.793 -0.393 -1.018 -27.2 106.7 -44.5 2.2
O -0.598 -0.167 -0.100 -0.727 -0.163 -0.017 -69.1 29.4 -10.1 4.1
C 0.306 -1.081 -0.089 0.246 -1.052 -0.055 -22.4 -48.6 -84.6 -1.5
O 0.341 -2.010 -0.965 0.339 -1.991 -0.799 19.8 62.1 87.5 7.8
O 1.079 -0.713 0.914 1.140 -0.731 0.908 59.2 -82.3 -2.7 2.6
C 2.193 -1.696 0.901 2.278 -1.570 0.971 107.3 288.5 121.9 27.0
S 3.604 -0.947 -0.191 3.608 -0.950 -0.111 -73.3 70.0 27.1 0.8
C 3.949 0.632 0.850 3.847 0.589 0.780 -108.4 -0.3 -28.8 6.5
O 4.695 -1.711 0.254 4.769 -1.818 0.198 94.8 -82.6 12.1 7.6
H -3.017 0.825 1.416 -2.917 0.833 1.225 -14.1 -10.7 -63.0 5.3
H -3.855 -0.552 0.591 -3.846 -0.519 0.549 -7.4 11.2 -6.7 0.3
H -4.384 1.143 0.299 -4.404 1.139 0.311 -46.5 25.2 -5.2 0.4
H -1.716 1.943 -2.189 -1.840 1.931 -2.150 -45.0 6.6 33.6 3.4
H -1.651 2.234 -0.427 -1.692 2.336 -0.429 -33.2 1.8 -20.2 0.8
H -3.244 2.610 -1.274 -3.232 2.573 -1.274 -21.7 19.8 -5.7 -0.5
H -2.179 -1.252 -0.952 -2.183 -1.392 -0.841 -19.7 -94.2 23.2 7.9
H -1.303 -0.316 -2.061 -1.323 -0.339 -1.997 8.2 -1.5 7.4 0.2
H 2.747 -1.638 1.936 2.648 -1.556 1.992 -33.0 -5.6 -43.2 0.2
H 2.004 -2.541 0.632 2.057 -2.579 0.636 -60.7 -220.2 -76.0 2.4
H 4.255 0.336 1.869 4.173 0.352 1.790 0.6 4.1 -17.8 0.7
H 2.853 1.159 0.812 2.913 1.149 0.784 61.7 -19.4 12.2 1.8
H 4.600 1.207 0.212 4.620 1.146 0.256 11.3 1.7 6.8 0.2

Sum of the work: 92.1 kcal/mol. Energy above the relaxed shape: 91.6 kcal/mol

CC(C)/C=C\C[C@@H]1CO1

23
positions, relaxed positions, forces, work
C 0.939 -0.288 2.006 0.939 -0.288 2.006 0.9 0.4 0.5 0.0
C -0.365 -0.508 1.241 -0.365 -0.508 1.241 0.1 -0.8 -0.5 0.0
C -1.392 -1.220 2.120 -1.392 -1.220 2.120 -0.1 0.4 -0.7 0.0
C -0.905 0.809 0.774 -0.905 0.809 0.774 -0.2 -0.9 0.0 0.0
C -1.011 1.246 -0.484 -1.011 1.246 -0.484 -2.8 2.9 1.1 0.0
C -0.594 0.491 -1.715 -0.594 0.491 -1.715 12.7 -5.0 11.4 0.0
C 0.820 0.815 -2.114 0.820 0.815 -2.114 37.4 -34.8 12.6 0.0
C 1.688 -0.182 -2.733 1.688 -0.182 -2.733 17.9 7.9 67.3 0.0
O 2.146 -0.031 -1.123 1.840 0.165 -1.351 -73.2 30.0 -101.6 25.7
H 1.329 -1.236 2.380 1.329 -1.236 2.380 -0.4 0.4 -0.4 0.0
H 1.689 0.166 1.362 1.689 0.166 1.362 -0.2 -0.4 -0.2 0.0
H 0.771 0.367 2.864 0.771 0.367 2.864 -0.3 -0.1 0.1 0.0
H -0.142 -1.136 0.377 -0.142 -1.136 0.377 0.5 0.3 0.4 0.0
H -2.321 -1.399 1.580 -2.321 -1.399 1.580 -0.1 -0.1 0.1 0.0
H -1.625 -0.614 2.997 -1.625 -0.614 2.997 -0.2 0.1 0.4 0.0
H -1.005 -2.178 2.468 -1.005 -2.178 2.468 0.1 0.2 -0.1 0.0
H -1.228 1.478 1.569 -1.228 1.478 1.569 0.2 0.0 -0.7 0.0
H -1.398 2.246 -0.645 -1.398 2.246 -0.645 0.3 -0.7 -0.1 0.0
H -0.667 -0.585 -1.563 -0.667 -0.585 -1.563 -0.8 0.1 -0.1 0.0
H -1.256 0.748 -2.546 -1.256 0.748 -2.546 2.6 1.2 -2.2 0.0
H 1.033 1.862 -2.308 1.033 1.862 -2.308 7.7 -2.9 10.2 0.0
H 1.298 -1.178 -2.909 1.298 -1.178 -2.909 0.0 1.4 0.9 0.0
H 2.503 0.130 -3.373 2.503 0.130 -3.373 -2.0 0.4 1.5 0.0

Sum of the work: 25.7 kcal/mol. Energy above the relaxed shape: 35.9 kcal/mol

CP(C)[C@@H]1N[C@@H]1[Si](C)(C)C

28
positions, relaxed positions, forces, work
C 2.241 2.155 -1.635 2.273 2.181 -1.655 22.8 25.1 -27.8 1.0
P 0.771 1.541 -0.761 0.782 1.537 -0.796 -1.4 7.3 -10.3 0.2
C 0.652 2.808 0.560 0.650 2.789 0.541 4.0 -2.8 -2.7 0.0
C 1.593 0.251 0.148 1.567 0.197 0.150 -14.3 -57.2 0.9 1.7
N 1.787 -1.123 -0.498 1.757 -1.115 -0.484 -4.5 25.3 28.0 0.4
C 0.781 -0.963 0.608 0.774 -0.979 0.625 31.2 1.7 12.3 0.0
Si -1.054 -1.237 0.340 -1.063 -1.280 0.361 -1.5 -17.5 7.7 0.5
C -1.432 -2.839 1.248 -1.453 -2.873 1.257 -40.0 -0.5 19.1 0.5
C -1.454 -1.483 -1.462 -1.441 -1.491 -1.455 14.2 -15.4 10.8 0.2
C -2.098 0.103 1.085 -2.093 0.102 1.082 18.0 5.0 -0.6 0.0
H 2.007 3.127 -2.176 2.024 3.105 -2.176 5.3 -26.6 12.8 0.3
H 2.621 1.427 -2.393 2.608 1.453 -2.394 -12.6 11.1 11.6 0.2
H 3.105 2.358 -0.969 3.088 2.375 -0.955 -12.7 -1.7 -2.7 0.1
H 0.359 3.765 0.128 0.362 3.748 0.111 0.4 -0.5 1.2 0.0
H 1.591 2.911 1.104 1.596 2.911 1.071 0.7 2.0 -1.5 0.0
H -0.109 2.479 1.251 -0.119 2.489 1.250 -6.8 1.1 6.1 0.0
H 2.431 0.493 0.770 2.417 0.489 0.762 9.4 5.4 5.2 -0.1
H 1.291 -1.133 -1.373 1.244 -1.125 -1.364 -7.5 2.0 -11.2 0.1
H 1.197 -1.424 1.550 1.167 -1.423 1.536 -12.7 11.4 -22.6 0.4
H -2.527 -3.149 1.127 -2.502 -3.144 1.132 29.0 13.6 2.7 0.4
H -0.884 -3.677 0.866 -0.847 -3.694 0.873 12.8 -9.8 -3.9 0.3
H -1.264 -2.774 2.356 -1.257 -2.785 2.327 -0.3 0.1 -21.7 0.3
H -1.258 -0.607 -2.032 -1.242 -0.581 -2.019 3.9 17.8 -12.9 0.2
H -2.490 -1.729 -1.556 -2.496 -1.743 -1.581 -18.0 -3.3 -2.0 0.1
H -0.888 -2.320 -1.888 -0.857 -2.305 -1.891 -0.4 3.2 2.0 0.0
H -1.798 0.352 2.099 -1.811 0.310 2.116 -3.0 -4.0 4.0 0.1
H -1.960 0.998 0.507 -1.978 1.020 0.505 0.4 12.9 -8.3 0.1
H -3.138 -0.141 1.037 -3.150 -0.167 1.074 -16.3 -5.8 3.8 0.2

Sum of the work: 7.4 kcal/mol. Energy above the relaxed shape: 7.6 kcal/mol